Calculated geometry (isolated molecules, Å, at the energy minimum)

28
C8H18N2
H -1.32 -0.54 0.91
H -2.30 -2.04 -0.68
H 0.50 0.27 -1.37
N -1.85 1.98 0.52
H -3.04 0.61 -0.50
C -1.99 0.92 -0.48
H 2.73 2.09 0.64
H 1.92 -1.61 -0.67
H 3.03 0.39 0.24
H 2.36 1.48 -0.98
C -1.13 -0.28 -0.13
N 0.99 0.96 0.50
H 1.57 -0.20 2.21
H -0.88 2.28 0.53
H 1.34 1.54 2.46
H 0.98 -1.80 0.81
H -2.42 2.78 0.27
C -0.13 -2.36 -0.98
H -1.74 1.24 -1.50
C 2.35 1.23 0.08
C 0.37 -0.07 -0.34
H 0.20 -2.60 -1.98
C 0.92 -1.51 -0.24
H -1.62 -1.16 -2.03
C 0.96 0.67 1.92
H -0.07 0.51 2.25
H -0.30 -3.30 -0.46
C -1.42 -1.49 -1.01

Structure: CN(C)[C@H]1CCC[C@@H]1CN

18
C6H10N2
H -1.26 -1.30 -1.84
H 1.39 -1.07 2.78
H 0.73 2.11 -1.94
C 0.40 -1.19 0.93
H -1.67 2.01 -0.04
H 0.76 2.61 -0.25
C -1.04 1.57 -0.82
N -0.12 -1.90 -0.11
C -0.76 -0.99 -0.94
H -0.07 -2.89 -0.24
C 1.17 -1.83 2.04
C 0.12 2.50 -1.13
H 2.11 -2.25 1.68
C -0.58 0.23 -0.35
H -0.24 3.49 -1.41
H 0.60 -2.63 2.51
H -1.67 1.44 -1.70
N 0.15 0.09 0.81

Structure: CCc1c[nH]c(C)n1

36
C13H18N2O2Si
C 2.35 -2.36 -0.34
H -4.02 0.32 0.13
C -2.25 2.15 2.19
C 1.25 -1.33 -0.21
H -3.02 2.88 2.42
H -1.30 2.50 2.60
C 1.41 -1.16 2.36
H 3.86 -1.10 0.59
C -3.75 1.27 -0.34
H 4.50 -2.40 -0.41
H 3.79 -0.98 -1.18
C 0.60 -0.84 -1.34
C -1.04 0.62 -2.41
O 2.32 -1.92 2.51
H -3.69 1.11 -1.42
H -0.68 3.86 -0.12
H -2.39 4.27 -0.33
C 2.20 -3.23 -1.59
H 0.12 0.02 2.97
N -1.56 1.02 -3.36
C -0.78 0.62 0.04
N -0.15 0.14 1.12
H 2.30 -3.00 0.54
C 0.82 -0.78 1.01
O 0.80 -0.55 3.38
H -4.55 1.98 -0.15
H -2.51 1.22 2.69
H 1.21 -3.67 -1.66
H 2.40 -2.66 -2.50
C -0.40 0.13 -1.22
C -1.64 3.50 -0.50
H 0.85 -1.21 -2.32
H -1.55 3.36 -1.58
Si -2.14 1.92 0.34
C 3.71 -1.66 -0.33
H 2.93 -4.03 -1.55

Structure: CC(C)c1cc(C#N)c([Si](C)(C)C)nc1C(=O)O